# Geometry, computed (isolated molecules, Å, at the energy minimum)

21
C5H7F3N2O3S
H -3.0853 -0.9816 -0.5228
F 1.3666 3.2441 0.3445
F 0.7103 2.8020 -1.6476
O -0.9862 -2.7960 -0.0998
C 1.1193 0.5283 -0.1685
H -2.3695 -0.6796 1.0858
H 2.0104 0.8374 0.3744
H 1.4435 -2.6644 0.5522
O 0.0656 1.4723 0.0136
C -2.2518 -0.5346 0.0159
F -0.7132 3.4709 -0.1737
S -0.8405 -1.4365 -0.5285
N -0.0134 -0.6290 2.9164
H -2.1333 0.5115 -0.2410
H 1.8855 -1.8682 -0.8064
C 0.3605 2.7310 -0.3631
C 0.3066 -0.7093 1.8087
O -0.5736 -1.1378 -1.9061
N 1.7132 -1.7587 0.1871
H 1.3337 0.4054 -1.2295
C 0.6515 -0.8074 0.3884
SMILES: CS(=O)(=O)[C@](N)(C#N)COC(F)(F)F

17
C6H7ClO2S
H -0.5551 0.6253 0.7574
H 1.0576 0.3453 2.5416
H -1.2769 3.1506 -1.7493
H -1.4735 -0.9070 -2.4294
C 2.0326 -1.4181 1.6815
H -2.5392 2.1156 -0.8725
C -1.3368 -0.3333 -1.5144
C 0.1593 -0.1869 0.7142
O 2.1203 -2.2485 0.8052
H -0.0740 1.1649 -2.4330
S 0.0194 -1.2077 -0.6782
H 3.4540 -2.1470 2.6421
C 1.0521 -0.3369 1.7062
Cl -2.8772 -0.4705 -0.6205
C -0.9785 1.0815 -1.8419
O 2.8518 -1.4009 2.7525
C -1.6359 2.1737 -1.4616
SMILES: C=C[C@H](Cl)S/C=C\C(=O)O

25
C8H15NS
C 1.3429 -0.1435 -1.6156
H 1.2113 -0.2526 -2.6927
H -1.1008 0.2643 2.3453
H 2.9425 -0.2175 0.8482
H 0.6688 0.9607 0.7823
H -0.4022 1.9079 -1.3324
H -0.4787 -1.1294 -1.0927
C 1.0086 -1.1018 1.2316
N -2.2071 1.0413 -0.8065
C 0.1572 0.0019 0.6123
H 1.0686 -0.9387 2.3118
H -3.0732 1.1764 1.0786
C -0.9061 0.9432 -1.4540
C -0.0009 -0.1609 -0.9015
C 2.4172 -1.1567 0.6615
H -1.7177 -0.8877 1.1672
H 1.8494 0.8092 -1.4383
C -1.2151 0.0796 1.2739
C -2.0753 1.1680 0.6410
H 2.9960 -1.9581 1.1186
H 0.5186 -2.0663 1.0750
S 2.4318 -1.4928 -1.1132
H -1.0610 0.7974 -2.5243
H -1.6280 2.1455 0.8432
H -2.7468 0.2109 -1.0195
SMILES: C1C[C@H]2CCSC[C@@H]2CN1

31
C13H14N2O2
C -0.5498 2.3794 -0.6333
H -0.2782 2.1391 0.4013
O 2.9421 -0.8120 0.6201
N -0.4085 1.2480 -1.5223
C -1.7516 -0.3567 -0.1490
H 4.1282 1.1944 -1.5700
H 3.2538 -0.1531 -2.2524
H -1.5842 2.7163 -0.6530
C -0.6946 -0.7945 0.6536
C -2.2611 -1.5747 2.3111
H -4.3386 -1.2709 1.8626
H 5.1606 -1.2688 0.5111
H 0.8882 -0.1650 -2.2979
H 0.0877 3.1915 -0.9793
H -2.4132 0.8015 -1.8136
C -1.5009 0.2938 -1.4952
N -2.7344 -2.7002 4.5984
H 1.9986 2.0514 -0.4930
O 5.0072 -0.6709 -0.2311
C -2.5223 -2.1978 3.5767
H -1.2853 -0.4755 -2.2393
C 2.0028 1.2015 -1.1610
H -3.8835 -0.1776 -0.3075
C 0.8617 0.7237 -1.6756
H -0.1253 -1.7288 2.4975
C 3.3056 0.5053 -1.3817
C -0.9455 -1.3973 1.8775
H 0.3326 -0.6576 0.3417
C -3.3231 -1.1380 1.5192
C -3.0597 -0.5282 0.3008
C 3.6907 -0.3782 -0.2164
SMILES: CN(/C=C/CC(=O)O)Cc1ccc(C#N)cc1

31
C13H14N2O2
C 0.2656 -1.8748 0.8203
H 1.1592 -3.2229 -3.5510
C -0.7110 2.3186 2.4227
O -0.2077 2.7515 0.1047
C 1.4003 0.1047 1.7471
H 1.3978 0.9575 1.0623
H -0.1392 0.8215 -2.9873
N 0.6675 -0.7802 -5.9779
H -0.2793 0.4479 -0.5610
H 2.2538 -0.5258 1.5065
C 0.0256 -0.3641 -1.2057
C 0.5093 -1.1790 -3.4211
H 1.0340 -3.5960 -1.1117
H -2.5007 1.0661 2.6427
C 0.1053 -0.1467 -2.5755
C 0.8407 -2.4289 -2.8914
O -1.8894 3.8705 1.0667
C -1.4510 1.0049 2.3927
C -0.8727 2.9895 1.0828
C 0.3535 -1.6063 -0.6696
H -1.1279 2.9595 3.1959
H -0.6202 -2.4806 1.0210
H 1.5253 0.4638 2.7678
H 1.1302 -2.4739 1.1166
H -1.9473 4.2052 0.1624
C -1.0383 -0.2146 1.9919
H -1.7999 -0.9849 1.9515
C 0.7659 -2.6310 -1.5232
C 0.5958 -0.9573 -4.8355
N 0.2022 -0.7012 1.6563
H 0.3525 2.2068 2.5990
SMILES: CN(/C=C\CC(=O)O)Cc1ccc(C#N)cc1